**Geometry and vibrations (calculated, gas phase, Å, at the energy minimum)**

**COC[C@H](O)CS, C4H10O2S**

17
COC[C@H](O)CS C4H10O2S
H -1.2730 -0.3870 0.8374
H -2.0998 0.7392 -1.8985
C -2.1405 1.3429 -0.9878
C -0.5658 -0.0107 0.0885
H -0.5771 -0.6795 -0.7765
O -0.9097 1.3046 -0.3004
H -2.9524 0.9718 -0.3563
H 2.3543 -1.1211 1.5697
H 0.7890 0.7182 1.5517
H 0.7215 -1.7076 1.8761
C 1.3759 -1.2744 1.1203
S 1.5097 -2.5214 -0.1889
H 1.2760 1.3528 -0.6828
C 0.8272 0.0656 0.6710
H 2.2731 -1.7769 -0.9954
H -2.3353 2.3787 -1.2488
O 1.7269 0.6049 -0.2793

Harmonic vibrations (cm^-1): 80, 95, 112, 167, 220, 235, 269, 339, 388, 437, 516, 599, 702, 781, 897, 968, 999, 1023, 1106, 1144, 1168, 1189, 1225, 1234, 1264, 1277, 1330, 1372, 1401, 1461, 1467, 1483, 1501, 1510, 1524, 2714, 2992, 2997, 3003, 3057, 3063, 3072, 3127, 3144, 3805
Zero-point energy: 374 kJ/mol
Entropy at 298.15 K (vibrations below 60 cm^-1 counted as 60): 390.0 J/(mol K)
Rotational constants (GHz): 4.055, 1.059, 0.964

**COC[C@H](O)Cc1ccc([N+](=O)[O-])cc1, C10H13NO4**

28
COC[C@H](O)Cc1ccc([N+](=O)[O-])cc1 C10H13NO4
C -2.8994 0.4396 -0.5326
H -2.1893 1.4990 1.1832
H 4.2486 0.3313 -0.6675
H 1.2505 0.8125 -0.6379
C -2.0118 0.6717 0.5087
O 2.6367 -0.1958 0.5215
O -3.3395 -1.8245 -3.2284
C -1.5674 -1.4719 -1.2136
H 4.0888 -1.3852 -0.2312
H 0.4802 2.1824 1.2744
C -0.9011 -0.1514 0.7068
N -3.5903 -0.8902 -2.4810
C 0.0715 0.1362 1.8135
C 1.8832 0.9674 0.2430
O 1.8815 1.5476 2.5746
H -0.4595 0.4309 2.7184
H 3.0142 -0.6752 -1.4573
H 0.1693 -1.8592 -0.0211
H 2.5360 0.8432 2.6055
H 2.5528 1.8119 0.0499
C -0.6917 -1.2205 -0.1663
H -3.7641 1.0632 -0.6947
H -1.4220 -2.2965 -1.8931
O -4.5607 -0.1545 -2.5874
C 3.5438 -0.4911 -0.5183
H 0.6524 -0.7572 2.0410
C -2.6581 -0.6326 -1.3776
C 1.0453 1.2688 1.4674

Harmonic vibrations (cm^-1): 26, 30, 58, 60, 86, 116, 154, 184, 231, 238, 284, 303, 362, 378, 402, 419, 428, 443, 520, 530, 633, 643, 665, 709, 762, 827, 850, 854, 875, 887, 921, 976, 988, 998, 1028, 1036, 1109, 1110, 1131, 1134, 1171, 1180, 1196, 1199, 1223, 1236, 1272, 1285, 1332, 1345, 1352, 1386, 1388, 1409, 1441, 1450, 1481, 1494, 1501, 1509, 1524, 1535, 1584, 1649, 1654, 2998, 3004, 3044, 3060, 3062, 3066, 3116, 3144, 3182, 3187, 3233, 3234, 3804
Zero-point energy: 594 kJ/mol
Entropy at 298.15 K (vibrations below 60 cm^-1 counted as 60): 508.6 J/(mol K)
Rotational constants (GHz): 1.258, 0.278, 0.244

**COC[C@H](O)Cc1ccccc1, C10H14O2**

26
COC[C@H](O)Cc1ccccc1 C10H14O2
C 1.2196 -1.3849 0.1808
H 1.8409 -2.0686 1.8676
O -0.3637 -1.3482 1.9325
C -1.6373 -1.7046 2.4197
H -0.6572 1.5181 0.9973
C -0.2090 -1.6990 0.5707
C -1.2333 2.3924 -0.8790
H -2.4266 -1.1919 1.8622
H 1.3623 -1.6915 -0.8568
C -0.4204 1.6225 -0.0542
C -0.9322 2.5227 -2.2303
C 0.1873 1.8813 -2.7494
H -1.7981 -2.7838 2.3429
C 0.7049 0.9736 -0.5633
H -1.5610 3.1231 -2.8722
C 1.5564 0.1030 0.3167
H 1.4293 0.3887 1.3610
C 0.9980 1.1140 -1.9202
H -1.6832 -1.4074 3.4633
H 2.6101 0.2207 0.0644
H -0.9161 -1.1393 -0.0504
H -0.3922 -2.7706 0.4382
H -2.0991 2.8920 -0.4672
H 1.8729 0.6230 -2.3279
H 0.4326 1.9829 -3.7974
O 2.1151 -2.1682 0.9511

Harmonic vibrations (cm^-1): 32, 39, 88, 98, 126, 187, 227, 261, 315, 351, 387, 400, 412, 424, 513, 603, 629, 638, 713, 759, 840, 861, 863, 918, 931, 979, 990, 1005, 1019, 1024, 1050, 1093, 1108, 1129, 1170, 1173, 1181, 1198, 1200, 1222, 1236, 1272, 1285, 1332, 1351, 1360, 1390, 1409, 1443, 1481, 1487, 1494, 1501, 1509, 1524, 1533, 1632, 1654, 2997, 3003, 3046, 3057, 3058, 3066, 3111, 3140, 3167, 3170, 3185, 3194, 3207, 3807
Zero-point energy: 588 kJ/mol
Entropy at 298.15 K (vibrations below 60 cm^-1 counted as 60): 451.6 J/(mol K)
Rotational constants (GHz): 1.571, 0.578, 0.463

**COC[C@H](O)Cc1ccco1, C8H12O3**

23
COC[C@H](O)Cc1ccco1 C8H12O3
C -1.1814 2.1955 -1.8219
C 1.1473 -0.9969 -0.3495
H 0.7348 2.4401 -0.0993
H -2.0109 1.9973 -1.1373
O 0.5311 -1.4038 1.9595
H 2.0474 -1.6093 -0.2895
C 0.3924 1.4157 -0.2799
H 2.0132 0.5885 0.8184
O 2.5661 0.8108 -1.1075
H -0.3865 -1.8396 3.7636
C 0.1458 -1.4405 0.6495
H -2.5546 -2.4478 2.2193
C -1.5883 -2.1012 1.9000
H -0.3819 1.1654 0.4537
C -0.5368 -1.8100 2.7007
C 1.5650 0.4654 -0.1675
H 0.7184 -1.1225 -1.3430
O -0.1171 1.3005 -1.5937
H -1.7018 -1.9728 -0.3521
H 2.1150 0.9403 -1.9471
C -1.1427 -1.8566 0.5595
H -0.8575 3.2320 -1.6915
H -1.5169 2.0496 -2.8444

Harmonic vibrations (cm^-1): 30, 44, 90, 103, 128, 190, 229, 282, 338, 353, 392, 412, 447, 611, 635, 656, 743, 760, 814, 864, 877, 899, 910, 949, 978, 1019, 1036, 1099, 1112, 1130, 1170, 1175, 1184, 1198, 1223, 1243, 1269, 1286, 1289, 1353, 1392, 1411, 1423, 1447, 1476, 1482, 1501, 1508, 1523, 1552, 1646, 2996, 3003, 3043, 3060, 3060, 3083, 3118, 3142, 3257, 3268, 3292, 3805
Zero-point energy: 508 kJ/mol
Entropy at 298.15 K (vibrations below 60 cm^-1 counted as 60): 438.4 J/(mol K)
Rotational constants (GHz): 1.801, 0.696, 0.569

**COC[C@H](O)P(C)C, C5H13O2P**

21
COC[C@H](O)P(C)C C5H13O2P
H 0.4823 -1.1317 1.2598
H -0.8744 -1.8618 -2.9913
H 0.4943 -2.9064 -2.5472
H 1.3496 -1.1811 -1.0124
H -1.7379 -0.8878 0.4563
H 1.0057 0.7275 3.2314
H 1.0165 2.4515 2.8660
C 0.3004 -0.9163 -0.8439
H 0.5284 3.3752 0.2201
H -1.1714 -3.4576 -2.2652
C -0.5140 -2.5935 -2.2625
C 0.1519 2.3886 -0.0490
C 0.6086 1.4887 2.5611
H 0.0006 -0.1683 -1.5881
C 0.1105 -0.3760 0.5555
O -0.5276 -2.0581 -0.9582
H -0.9038 2.3179 0.2065
O -1.2642 -0.1227 0.8003
H -0.4771 1.5092 2.6412
H 0.2740 2.2711 -1.1249
P 1.1475 1.1316 0.8444

Harmonic vibrations (cm^-1): 56, 97, 102, 128, 180, 200, 213, 229, 237, 258, 312, 371, 419, 443, 526, 688, 730, 756, 833, 877, 915, 925, 974, 992, 1091, 1120, 1170, 1185, 1216, 1234, 1273, 1312, 1326, 1332, 1386, 1423, 1465, 1473, 1477, 1480, 1486, 1501, 1506, 1522, 2984, 2991, 3002, 3036, 3038, 3042, 3060, 3123, 3127, 3133, 3136, 3143, 3780
Zero-point energy: 473 kJ/mol
Entropy at 298.15 K (vibrations below 60 cm^-1 counted as 60): 431.3 J/(mol K)
Rotational constants (GHz): 3.490, 0.837, 0.795

**COC[C@H](O)[S@@](C)=O, C4H10O3S**

18
COC[C@H](O)[S@@](C)=O C4H10O3S
H 0.1259 0.7874 1.9447
H -0.8663 0.0911 -1.7365
H -0.2586 1.2416 0.2783
O 2.2131 0.6278 0.2442
C -0.0407 0.3931 0.9361
H 0.7046 0.9494 -1.9638
H -2.1751 0.3712 2.4322
C 0.1659 0.0102 -2.0701
C -2.2915 0.0170 1.4046
H 2.8275 0.1939 -0.3792
H 1.5108 -1.0811 1.1764
S 0.9993 -1.2557 -1.1112
O -1.0883 -0.5456 0.9268
H 0.2030 -0.3313 -3.1010
H -2.6078 0.8556 0.7771
H -3.0474 -0.7612 1.3741
O 2.4164 -1.2583 -1.5979
C 1.2092 -0.3051 0.4652

Harmonic vibrations (cm^-1): 66, 93, 107, 164, 224, 240, 263, 288, 322, 329, 412, 512, 555, 617, 632, 710, 948, 959, 1002, 1023, 1059, 1104, 1151, 1177, 1188, 1233, 1237, 1303, 1319, 1330, 1408, 1463, 1467, 1471, 1484, 1501, 1514, 1535, 2998, 3004, 3020, 3044, 3049, 3062, 3150, 3160, 3162, 3551
Zero-point energy: 386 kJ/mol
Entropy at 298.15 K (vibrations below 60 cm^-1 counted as 60): 405.7 J/(mol K)
Rotational constants (GHz): 2.965, 1.113, 0.956